# Heats of reaction (computed, gas phase, 298.15 K, machine-learned potential, ±3 kJ/mol)

reaction,type,reaction enthalpy (kJ/mol),Gibbs energy of reaction (kJ/mol)
O=C(Cc1cccs1)NCC(F)(F)F + methane (C) ⇌ CCNC(=O)Cc1cccs1 + fluoroform (FC(F)F),exchange of groups with methane,30.4,21.3
CP(C)C(=O)CC(=O)c1ccccc1 + chlorine (ClCl) ⇌ CP(CCl)C(=O)CC(=O)c1ccccc1 + hydrogen chloride (Cl),chlorination of a saturated carbon,-111.2,-105.5
CS(=O)(=O)CSCC1CC1 + hydrogen peroxide (OO) ⇌ CS(=O)(=O)CS(=O)CC1CC1 + water (O),oxidation of the sulfur atom with hydrogen peroxide,-198.5,-193.8
O=CC(O)(O)CCC(=O)O + water (O) ⇌ O=C(O)CCC(O)(O)C(O)O,hydration of the carbonyl group,-36.2,10.9